A distorted molecule, calculated positions (Å) and forces (eV/Å, ±0.009). Atoms in the order of the SMILES, hydrogens last

**C#CCC#CCC(C)=O**

Energy above the relaxed shape: 0.25 eV

{"atoms": ["C", "C", "C", "C", "C", "C", "C", "C", "O", "H", "H", "H", "H", "H", "H", "H", "H"],
 "positions": [[1.83, 1.08, 2.84], [1.48, 0.01, 2.4], [1.03, -1.36, 1.94], [0.43, -1.27, 0.61], [-0.14, -1.14, -0.45], [-0.76, -0.98, -1.74], [-0.89, 0.48, -2.17], [-1.09, 1.51, -1.09], [-0.93, 0.8, -3.33], [2.12, 2.03, 3.21], [1.96, -1.95, 1.84], [0.45, -1.81, 2.66], [-1.79, -1.34, -1.71], [-0.24, -1.49, -2.53], [-1.35, 2.51, -1.54], [-1.85, 1.18, -0.42], [-0.2, 1.63, -0.53]],
 "forces": [[-0.11, -0.18, -0.15], [-0.42, -0.8, 0.09], [3.06, 2.01, -1.71], [-0.94, 0.06, -0.51], [0.68, -0.34, 0.9], [-0.55, 0.58, -0.04], [-0.42, 0.71, 0.62], [-0.34, 0.97, -1.43], [0.19, -0.29, -0.78], [0.02, -0.06, -0.04], [-0.43, 0.12, 0.21], [-1.62, -1.0, 1.55], [0.17, -0.08, -0.03], [0.26, -0.43, -0.35], [0.15, -1.13, 0.35], [-0.67, -0.18, 0.63], [0.99, 0.05, 0.7]]}